**Effects of one substituent (computed, isolated molecules, 298.15 K, machine-learned potential, ±0.5 kcal/mol)**

Addition of bromine to the C=C bond with BrBr:

{"substituent": "amino", "molecule": "C=CN(C)CN", "product": "CN(CN)C(Br)CBr", "reaction_enthalpy_kcal_per_mol": -28.0}
{"substituent": "trimethylsilyl", "molecule": "C=CN(C)C[Si](C)(C)C", "product": "CN(C[Si](C)(C)C)C(Br)CBr", "reaction_enthalpy_kcal_per_mol": -30.7}
{"substituent": "4-methylphenyl", "molecule": "C=CN(C)Cc1ccc(C)cc1", "product": "Cc1ccc(CN(C)C(Br)CBr)cc1", "reaction_enthalpy_kcal_per_mol": -31.1}
{"substituent": "methylsulfonyl", "molecule": "C=CN(C)CS(C)(=O)=O", "product": "CN(CS(C)(=O)=O)C(Br)CBr", "reaction_enthalpy_kcal_per_mol": -28.0}
{"substituent": "cyano", "molecule": "C=CN(C)CC#N", "product": "CN(CC#N)C(Br)CBr", "reaction_enthalpy_kcal_per_mol": -27.9}

Proton affinity:

{"substituent": "ethyl", "molecule": "CCc1ccnc(Cl)n1", "product": "CCc1cc[nH+]c(Cl)n1", "proton_affinity_kcal_per_mol": 213.6}
{"substituent": "hydroxymethyl", "molecule": "OCc1ccnc(Cl)n1", "product": "OCc1cc[nH+]c(Cl)n1", "proton_affinity_kcal_per_mol": 212.5}
{"substituent": "2-furyl", "molecule": "Clc1nccc(-c2ccco2)n1", "product": "Clc1nc(-c2ccco2)cc[nH+]1", "proton_affinity_kcal_per_mol": 218.8}
{"substituent": "methylsulfonyl", "molecule": "CS(=O)(=O)c1ccnc(Cl)n1", "product": "CS(=O)(=O)c1cc[nH+]c(Cl)n1", "proton_affinity_kcal_per_mol": 201.5}
{"substituent": "acetamido", "molecule": "CC(=O)Nc1ccnc(Cl)n1", "product": "CC(=O)Nc1cc[nH+]c(Cl)n1", "proton_affinity_kcal_per_mol": 218.2}

{"substituent": "4-methylphenyl", "molecule": "Cc1ccc(CNC(=O)C(C)N)cc1", "product": "Cc1ccc(CNC(=[OH+])C(C)N)cc1", "proton_affinity_kcal_per_mol": 225.0}
{"substituent": "methoxycarbonyl", "molecule": "COC(=O)CNC(=O)C(C)N", "product": "COC(=O)CNC(=[OH+])C(C)N", "proton_affinity_kcal_per_mol": 223.7}
{"substituent": "benzyl", "molecule": "CC(N)C(=O)NCCc1ccccc1", "product": "CC(N)C(=[OH+])NCCc1ccccc1", "proton_affinity_kcal_per_mol": 225.9}
{"substituent": "formyl", "molecule": "CC(N)C(=O)NCC=O", "product": "CC(N)C(=[OH+])NCC=O", "proton_affinity_kcal_per_mol": 220.8}
{"substituent": "cyano", "molecule": "CC(N)C(=O)NCC#N", "product": "CC(N)C(=[OH+])NCC#N", "proton_affinity_kcal_per_mol": 210.8}